Computed enthalpies of isomers (isolated molecules, 298.15 K)

C6H12N2O2S (±0.02 eV):

isomer: relative enthalpy (eV)
CSCC(=O)NCNC(C)=O: 0.000
CSCNC(=O)CNC(C)=O: 0.136
CSCN(C)C(=O)CC(N)=O: 0.249
CSCC(=O)N(C)CC(N)=O: 0.314
CC(=O)NCN(C)C(=O)CS: 0.344
CC(=O)NCC(=O)N(C)CS: 0.347

C11H17NO4S (±0.03 eV):

COC(=O)[C@H]1SCC[C@]2(C(=O)OC)NCC[C@H]12: 0.000
CO[C@]1(C=O)CCN(C(=O)O[C@@H]2CCSC2)C1: 0.621
O=S(=O)(NCOC1CCCCC1)c1ccco1: 1.584
C#CN1CO[C@]2(S(C)(=O)=O)[C@@H](CC[C@@H]2OC)C1: 3.527

C15H26ClN3O4 (±0.014 eV):

COC(=O)[C@]1(Cl)CCCN1[C@H](O)C1(C(=O)CNN)CCCCC1: 0.000
COC(=O)[C@]1(Cl)CCCN1[C@@H](O)C1(C(=O)CNN)CCCCC1: 0.209

C17H27F3N2OS (±0.015 eV):

CC[C@H]1CC[C@@H]([C@H](O)[C@H]2CC[C@](C#N)(C(F)(F)F)NC2)CCSC1: 0.000
CC[C@H]1CC[C@H]([C@H](O)[C@@H]2CC[C@@](C#N)(C(F)(F)F)NC2)CCSC1: 0.145
CC[C@H]1CC[C@H]([C@@H](O)[C@H]2CC[C@](C#N)(C(F)(F)F)NC2)CCSC1: 0.152
CC[C@H]1CC[C@H]([C@@H](O)[C@H]2CC[C@@](C#N)(C(F)(F)F)NC2)CCSC1: 0.178

C12H6ClFN4O2S (±0.013 eV):

Fc1ccc(/C(=N\c2nnc(Cl)s2)Oc2cnoc2)cc1: 0.000
Fc1ccc(/C(=N/c2nnc(Cl)s2)Oc2cnoc2)cc1: 0.057

C8H10FNO2 (±0.01 eV):

O=C1NC(=O)[C@H](C2CCC2)[C@H]1F: 0.000
O=C1NC(=O)[C@H](C2CCC2)[C@@H]1F: 0.040

C12H16Cl2N4O2 (±0.013 eV):

Cc1cnnc2c1C[C@H](N(N)C(=O)O)C[C@]2(Cl)[C@H](C)Cl: 0.000
Cc1cnnc2c1C[C@H](N(N)C(=O)O)C[C@]2(Cl)[C@@H](C)Cl: 0.047
Cc1cnnc2c1C[C@H](N(N)C(=O)O)C[C@@]2(Cl)[C@H](C)Cl: 0.119
Cc1cnnc2c1C[C@H](N(N)C(=O)O)C[C@@]2(Cl)[C@@H](C)Cl: 0.136

C8H17NO2 (±0.009 eV):

CO[C@H]1CCC[C@@H](N(C)C)O1: 0.000
CO[C@H]1CCC[C@H](N(C)C)O1: 0.103